Bonds broken and formed (computed, gas phase, 298.15 K, bond dissociation enthalpies in kcal/mol, from a machine-learned potential, ±0.6 kcal/mol):

FC(F)(F)CSCCc1ccccc1 + OO (hydrogen peroxide) → OCc1ccccc1 (benzyl alcohol) + OCSCC(F)(F)F; broken C-C in FC(F)(F)CSCCc1ccccc1 72.5, O-O in OO (hydrogen peroxide) 50.1; formed C-O in OCc1ccccc1 (benzyl alcohol) 81.3, C-O in OCSCC(F)(F)F 89.7; ΔH 122.6 - 171.0 = -48.4 kcal/mol

CC(CCN(C)C)Cc1ccccc1 + [H][H] (hydrogen) → CN(C)CCCCc1ccccc1 + C (methane); broken C-C in CC(CCN(C)C)Cc1ccccc1 88.1, H-H in [H][H] (hydrogen) 104.1; formed C-H in CN(C)CCCCc1ccccc1 99.1, C-H in C (methane) 104.7; ΔH 192.2 - 203.8 = -11.6 kcal/mol

CCCNS(=O)(=O)c1cccc(C2CC2)c1 + Cl (hydrogen chloride) → CCCNS(=O)(=O)c1cccc(C2CC2)c1Cl + [H][H] (hydrogen); broken C-H in CCCNS(=O)(=O)c1cccc(C2CC2)c1 113.7, Cl-H in Cl (hydrogen chloride) 103.0; formed C-Cl in CCCNS(=O)(=O)c1cccc(C2CC2)c1Cl 95.1, H-H in [H][H] (hydrogen) 104.1; ΔH 216.7 - 199.2 = 17.5 kcal/mol

CCCCCCCN + C (methane) → CCCC (butane) + CCCCN; broken C-C in CCCCCCCN 88.9, C-H in C (methane) 104.7; formed C-C in CCCC (butane) 89.4, C-H in CCCCN 101.5; ΔH 193.6 - 190.9 = 2.7 kcal/mol